Reaction thermochemistry, computed (gas phase, 298.15 K, machine-learned potential, ±4 kJ/mol):

reaction: type | ΔH (kJ/mol)
CCC1CCC(NN)(C(F)(F)F)OC1C=NO + water (O) = CCC1CCC(NN)(C(F)(F)F)OC1C=O + hydroxylamine (NO): reverse of the oxime formation | 58
CCC1CCC(NN)(C(F)(F)F)OC1C(O)O = CCC1CCC(NN)(C(F)(F)F)OC1C=O + water (O): reverse of the hydration of the carbonyl group | 35
CCC1CCC(NN)(C(F)(F)F)OC1C(O)C#N = CCC1CCC(NN)(C(F)(F)F)OC1C=O + hydrogen cyanide (C#N): reverse of the addition of hydrogen cyanide to the carbonyl group | 61
NNC1(C(F)(F)F)CCC(CCCl)C(C=O)O1 + hydrogen chloride (Cl) = CCC1CCC(NN)(C(F)(F)F)OC1C=O + chlorine (ClCl): reverse of the chlorination of a saturated carbon | 119
CCC1CCC(NN)(C(F)(F)F)OC1C(=O)O + water (O) = CCC1CCC(NN)(C(F)(F)F)OC1C=O + hydrogen peroxide (OO): reverse of the oxidation of the C(=O)-H group with hydrogen peroxide | 366
CCC1CCC(NN)(C(F)(F)F)OC1C(O)OC = CCC1CCC(NN)(C(F)(F)F)OC1C=O + methanol (CO): reverse of the addition of methanol to the carbonyl group | 52
CCC1CCC(C)(NN)OC1C=O + fluoroform (FC(F)F) = CCC1CCC(NN)(C(F)(F)F)OC1C=O + methane (C): reverse of the exchange of groups with methane | -20
CCC1CCC(NN)(C(F)(F)F)OC1C=NC + water (O) = CCC1CCC(NN)(C(F)(F)F)OC1C=O + methylamine (CN): reverse of the imine formation with methylamine | 23
CCC1CC(N(O)C(=O)O)(C(F)(F)F)C(OC)CC1Cl + hydrogen chloride (Cl) = CCC1CCC(OC)C(N(O)C(=O)O)(C(F)(F)F)C1 + chlorine (ClCl): reverse of the chlorination of a saturated carbon | 124
CCC1CCC(OC)C(NO)(C(F)(F)F)C1 + O=C(O)O = CCC1CCC(OC)C(N(O)C(=O)O)(C(F)(F)F)C1 + water (O): reverse of the hydrolysis of the C(=O)-N bond | -2
CCC1CCC(OC)C(N(O)C(=O)OC)(C(F)(F)F)C1 + water (O) = CCC1CCC(OC)C(N(O)C(=O)O)(C(F)(F)F)C1 + methanol (CO): reverse of the esterification with methanol | 0
CCC1CCC(OC)C(C)(N(O)C(=O)O)C1 + fluoroform (FC(F)F) = CCC1CCC(OC)C(N(O)C(=O)O)(C(F)(F)F)C1 + methane (C): reverse of the exchange of groups with methane | -14
ethane (CC) + COC1CCC(C)CC1(N(O)C(=O)O)C(F)(F)F = CCC1CCC(OC)C(N(O)C(=O)O)(C(F)(F)F)C1 + methane (C): reverse of the exchange of groups with methane | -10
COC1CCC(CCCl)CC1(N(O)C(=O)O)C(F)(F)F + hydrogen chloride (Cl) = CCC1CCC(OC)C(N(O)C(=O)O)(C(F)(F)F)C1 + chlorine (ClCl): reverse of the chlorination of a saturated carbon | 119
CCC1CCC(OC)C(N(O)C(=O)NC)(C(F)(F)F)C1 + water (O) = CCC1CCC(OC)C(N(O)C(=O)O)(C(F)(F)F)C1 + methylamine (CN): reverse of the condensation of the acid with methylamine | 33
NNC12CCNC1C(CCCl)CC2 + hydrogen chloride (Cl) = CCC1CCC2(NN)CCNC12 + chlorine (ClCl): reverse of the chlorination of a saturated carbon | 123
CC(Cl)C1CCC2(NN)CCNC12 + hydrogen chloride (Cl) = CCC1CCC2(NN)CCNC12 + chlorine (ClCl): reverse of the chlorination of a saturated carbon | 133
ethane (CC) + CC1CCC2(NN)CCNC12 = CCC1CCC2(NN)CCNC12 + methane (C): reverse of the exchange of groups with methane | -16